## Addition of methanol to the carbonyl group with CO by substituent, calculated (gas phase, 298.15 K, machine-learned potential, ±2 kJ/mol)

substituent,molecule,product,reaction enthalpy (kJ/mol)
chloro,COCC(=O)CCl,COCC(O)(CCl)OC,-56
carboxy,COCC(=O)CC(=O)O,COCC(O)(CC(=O)O)OC,-53
ethynyl,C#CCC(=O)COC,C#CCC(O)(COC)OC,-53
phosphonooxy,COCC(=O)COP(=O)(O)O,COCC(O)(COP(=O)(O)O)OC,-48
trifluoromethyl,COCC(=O)CC(F)(F)F,COCC(O)(CC(F)(F)F)OC,-47
amino,COCC(=O)CN,COCC(O)(CN)OC,-45
methylthio,COCC(=O)CSC,COCC(O)(CSC)OC,-43
benzyl,COCC(=O)CCc1ccccc1,COCC(O)(CCc1ccccc1)OC,-41
cyclobutyl,COCC(=O)CC1CCC1,COCC(O)(CC1CCC1)OC,-40
ethyl,CCCC(=O)COC,CCCC(O)(COC)OC,-36
aminomethyl,COCC(=O)CCN,COCC(O)(CCN)OC,-30
tert-butyl,COCC(=O)CC(C)(C)C,COCC(O)(CC(C)(C)C)OC,-30